**Conformers (calculated, isolated molecules, atoms numbered as in the SMILES, hydrogens last, machine-learned potential, ±0.1 kcal/mol)**

**OB(O)c1onnc1C(F)(F)C#CS**

| conformer | shape | ΔE (kcal/mol) |
| --- | --- | --- |
| 1 | H15-O1-B2-O3 180°; O1-B2-O3-H16 -178°; O1-B2-C4-O5 6°; N7-C8-C9-F10 -96° | 0.00 |
| 2 | H15-O1-B2-O3 178°; O1-B2-O3-H16 180°; O1-B2-C4-O5 174°; N7-C8-C9-F10 -148° | 0.14 |
| 3 | H15-O1-B2-O3 0°; O1-B2-O3-H16 -1°; O1-B2-C4-O5 -8°; N7-C8-C9-F10 -118° | 4.48 |
| 4 | H15-O1-B2-O3 0°; O1-B2-O3-H16 -4°; O1-B2-C4-O5 -21°; N7-C8-C9-F10 22° | 5.12 |

**OB(O)c1scc(S)c1[C@H](O)[C@H]1CC[C@H]2OCS[C@H]2CCS1**

| conformer | shape | ΔE (kcal/mol) |
| --- | --- | --- |
| 1 | H23-O1-B2-O3 3°; O1-B2-O3-H24 -175°; O1-B2-C4-S5 -160°; C6-C7-S8-H26 -102°; C7-C9-C10-O11 53° | 0.00 |
| 2 | H23-O1-B2-O3 -1°; O1-B2-O3-H24 177°; O1-B2-C4-S5 168°; C6-C7-S8-H26 -102°; C7-C9-C10-O11 55° | 0.27 |
| 3 | H23-O1-B2-O3 -175°; O1-B2-O3-H24 -171°; O1-B2-C4-S5 40°; C6-C7-S8-H26 -100°; C7-C9-C10-O11 63° | 4.51 |
| 4 | H23-O1-B2-O3 6°; O1-B2-O3-H24 2°; O1-B2-C4-S5 -162°; C6-C7-S8-H26 -123°; C7-C9-C10-O11 -153°; hydrogen bond O11-H···O1 1.86 Å | 6.35 |
| 5 | H23-O1-B2-O3 -1°; O1-B2-O3-H24 1°; O1-B2-C4-S5 -171°; C6-C7-S8-H26 -27°; C7-C9-C10-O11 52° | 7.53 |

**OB(O)c1scc(S)c1[C@H](O)[C@H]1CC[C@H]2OCS[C@@H]2CCS1**

| conformer | shape | ΔE (kcal/mol) |
| --- | --- | --- |
| 1 | H23-O1-B2-O3 176°; O1-B2-O3-H24 -1°; O1-B2-C4-S5 -16°; C6-C7-S8-H26 -110°; C7-C9-C10-O11 -121°; hydrogen bond O11-H···O3 1.91 Å | 0.00 |
| 2 | H23-O1-B2-O3 -1°; O1-B2-O3-H24 0°; O1-B2-C4-S5 -3°; C6-C7-S8-H26 -86°; C7-C9-C10-O11 -129°; hydrogen bond O11-H···O3 1.90 Å | 5.98 |
| 3 | H23-O1-B2-O3 2°; O1-B2-O3-H24 8°; O1-B2-C4-S5 44°; C6-C7-S8-H26 -52°; C7-C9-C10-O11 -138° | 6.51 |

**OB(O)c1scc(S)c1[C@H](O)[C@H]1CC[C@@H]2OCS[C@@H]2CCS1**

| conformer | shape | ΔE (kcal/mol) |
| --- | --- | --- |
| 1 | H23-O1-B2-O3 176°; O1-B2-O3-H24 -1°; O1-B2-C4-S5 -16°; C6-C7-S8-H26 -107°; C7-C9-C10-O11 -122°; hydrogen bond O11-H···O3 1.90 Å | 0.00 |
| 2 | H23-O1-B2-O3 1°; O1-B2-O3-H24 -2°; O1-B2-C4-S5 176°; C6-C7-S8-H26 113°; C7-C9-C10-O11 -128°; hydrogen bond O11-H···O1 1.89 Å | 1.97 |
| 3 | H23-O1-B2-O3 -175°; O1-B2-O3-H24 -175°; O1-B2-C4-S5 -140°; C6-C7-S8-H26 -117°; C7-C9-C10-O11 93°; hydrogen bond O1-H···O11 2.03 Å | 2.49 |
| 4 | H23-O1-B2-O3 -4°; O1-B2-O3-H24 -4°; O1-B2-C4-S5 169°; C6-C7-S8-H26 -102°; C7-C9-C10-O11 -121°; hydrogen bond O11-H···O1 1.91 Å | 3.31 |
| 5 | H23-O1-B2-O3 3°; O1-B2-O3-H24 0°; O1-B2-C4-S5 15°; C6-C7-S8-H26 -111°; C7-C9-C10-O11 42° | 6.27 |

**OB(O)c1snc(O)c1CBr**

| conformer | shape | ΔE (kcal/mol) |
| --- | --- | --- |
| 1 | H12-O1-B2-O3 1°; O1-B2-O3-H13 2°; O1-B2-C4-S5 6°; N6-C7-O8-H14 -1°; C7-C9-C10-Br11 -87° | 0.00 |
| 2 | H12-O1-B2-O3 1°; O1-B2-O3-H13 0°; O1-B2-C4-S5 -177°; N6-C7-O8-H14 -154°; C7-C9-C10-Br11 -64° | 2.62 |

**OB(O)c1sncc1N[C@@H]1CC[C@@H](Cl)CC1**

| conformer | shape | ΔE (kcal/mol) |
| --- | --- | --- |
| 1 | H17-O1-B2-O3 0°; O1-B2-O3-H18 179°; O1-B2-C4-S5 176°; C7-C8-N9-C10 -16°; C8-N9-C10-C11 -150°; N9 on C10 equatorial; Cl14 on C13 equatorial; hydrogen bond N9-H···O1 2.13 Å | 0.00 |
| 2 | H17-O1-B2-O3 -175°; O1-B2-O3-H18 2°; O1-B2-C4-S5 -161°; C7-C8-N9-C10 3°; C8-N9-C10-C11 -77°; N9 on C10 equatorial; Cl14 on C13 equatorial | 1.07 |
| 3 | H17-O1-B2-O3 -1°; O1-B2-O3-H18 175°; O1-B2-C4-S5 150°; C7-C8-N9-C10 157°; C8-N9-C10-C11 -59°; N9 on C10 equatorial; Cl14 on C13 equatorial | 3.58 |